Acidities (computed, gas phase, 298.15 K, ±0.5 kcal/mol)

C=Cc1nc(CO)co1

ion formed	atom	deprotonation enthalpy (kcal/mol)
C=Cc1nc(C[O-])co1	O	368.8

NCC1CCCC1Cl

ion formed	atom	deprotonation enthalpy (kcal/mol)
[NH-]CC1CCCC1Cl	N	388.0

CCC(=O)CCN

ion formed	atom	deprotonation enthalpy (kcal/mol)
CCC(=O)[CH-]CN	C	362.9
C[CH-]C(=O)CCN	C	364.4
CCC(=O)CC[NH-]	N	387.0